# Reaction enthalpies from bond strengths (computed, gas phase, 298.15 K, bond dissociation enthalpies in kJ/mol, ±3 kJ/mol)

COC(=O)c1ccc2cc(F)oc2c1 + ammonia, N -> Nc1ccc2cc(F)oc2c1 + methyl formate, COC=O: ΔH 54.1 kJ/mol
  broken: C-C in COC(=O)c1ccc2cc(F)oc2c1 455.0, N-H in ammonia, N 448.6
  formed: C-N in Nc1ccc2cc(F)oc2c1 433.6, C-H in methyl formate, COC=O 415.9